**Isomers, calculated (gas phase, 298.15 K)**

**C17H28OS2 (±4 kJ/mol)**

isomer: relative enthalpy (kJ/mol)
C1CC[C@H](COC2CC2)[C@H]2[C@@H](C1)CC[C@H]1SCSC[C@H]21: 60.6
CS[C@H]1CC[C@H]2CCC[C@H](S[C@]34CC[C@H]3COC4)[C@@H]2C1: 0.0

**C9H14O (±0.8 kJ/mol)**

C=C(C)C(=C)CO/C=C\C: 1.8
C=C(C)C(=C)CO/C=C/C: 0.0

**C5H10N2O2 (±0.8 kJ/mol)**

CN[C@@H]1C[C@@H]([N+](=O)[O-])C1: 2.6
CN[C@@H]1C[C@H]([N+](=O)[O-])C1: 0.0

**C10H20O (±0.9 kJ/mol)**

CC(C)(C)[C@H]1CC[C@@H](CO)C1: 0.6
CC(C)(C)[C@H]1CC[C@H](CO)C1: 0.0

**C9H12FNO2S (±3 kJ/mol)**

CN(C)c1c(F)cccc1S(C)(=O)=O: 93.8
O=S(=O)(CF)NCCc1ccccc1: 46.4
C[S@](=O)[C@@](N)(O)Cc1ccc(F)cc1: 39.2
CCCNS(=O)(=O)c1cccc(F)c1: 31.2
CS(=O)(=O)[C@H](F)Cc1ccc(N)cc1: 21.1
CCc1cccc(S(=O)(=O)NCF)c1: 14.1
O=S(=O)(CCc1ccccc1)NCF: 0.0

**C10H11BClF3N2O4 (±1.3 kJ/mol)**

CN(COC(F)(F)F)c1ccc(B(O)O)c(/C(Cl)=N\O)c1: 18.5
CN(COC(F)(F)F)c1ccc(B(O)O)c(/C(Cl)=N/O)c1: 0.0